**Deprotonation enthalpies (computed, isolated molecules, 298.15 K, machine-learned potential, ±2 kJ/mol)**

O=C(O)c1cccc(CC[N+](=O)[O-])c1

ion formed: atom; deprotonation enthalpy (kJ/mol)
- O=C([O-])c1cccc(CC[N+](=O)[O-])c1: O; 1400
- O=C(O)c1cccc(C[CH-][N+](=O)[O-])c1: C; 1455

COc1noc(S)n1

- COc1noc([S-])n1: S; 1345

C=CC(N=C=O)B(O)O

- C=CC(N=C=O)B([O-])O: O; 1440